## Computed bond lengths and angles (isolated molecules, atoms numbered as in the SMILES, hydrogens last)

### NC(=O)c1cccc(C(=O)c2cccnn2)c1C=O

bond	length (Å)
N1-C2	1.362
C2=O3	1.217
C2-C4	1.498
C4:C5	1.394
C5:C6	1.388
C6:C7	1.388
C7:C8	1.391
C8-C9	1.500
C9=O10	1.212
C9-C11	1.500
C11:C12	1.395
C12:C13	1.374
C13:C14	1.396
C14:N15	1.330
N15:N16	1.333
C8:C17	1.399
C17-C18	1.488
C18=O19	1.212
C17:C4	1.400
N16:C11	1.329

angle	value (degrees)
N1-C2-O3	122.6
N1-C2-C4	115.2
O3-C2-C4	122.2
C2-C4-C5	119.8
C2-C4-C17	120.0
C5-C4-C17	120.1
C4-C5-C6	120.3
C5-C6-C7	119.9
C6-C7-C8	120.4
C7-C8-C9	116.3
C7-C8-C17	120.1
C9-C8-C17	123.6
C8-C9-O10	120.8
C8-C9-C11	119.0

### NC(=O)c1cccc([C@H](CNC=O)c2cc3c(cc2S)CCC3)n1

bond	length (Å)
N1-C2	1.352
C2=O3	1.217
C2-C4	1.505
C4:C5	1.384
C5:C6	1.391
C6:C7	1.384
C7:C8	1.398
C8-C9	1.511
C9-C10	1.530
C10-N11	1.447
N11-C12	1.349
C12=O13	1.219
C9-C14	1.512
C14:C15	1.398
C15:C16	1.385
C16:C17	1.393
C17:C18	1.385
C18:C19	1.399
C19-S20	1.773
C17-C21	1.507
C21-C22	1.539
C22-C23	1.539
C8:N24	1.334
N24:C4	1.342
C19:C14	1.406
C23-C16	1.507

angle	value (degrees)
N1-C2-O3	124.1
N1-C2-C4	114.3
O3-C2-C4	121.5
C2-C4-C5	118.9
C2-C4-N24	117.4
C5-C4-N24	123.7
C4-C5-C6	117.9
C5-C6-C7	118.9
C6-C7-C8	119.4
C7-C8-C9	119.5
C7-C8-N24	121.9
C9-C8-N24	118.6
C8-C9-C10	112.3
C8-C9-C14	112.4

### NC(=O)c1cccc(C(F)F)c1

bond	length (Å)
N1-C2	1.364
C2=O3	1.216
C2-C4	1.497
C4:C5	1.393
C5:C6	1.388
C6:C7	1.391
C7:C8	1.391
C8-C9	1.501
C9-F10	1.359
C9-F11	1.358
C8:C12	1.391
C12:C4	1.393

angle	value (degrees)
N1-C2-O3	122.3
N1-C2-C4	116.0
O3-C2-C4	121.7
C2-C4-C5	117.5
C2-C4-C12	122.7
C5-C4-C12	119.8
C4-C5-C6	120.1
C5-C6-C7	120.2
C6-C7-C8	119.8
C7-C8-C9	119.8
C7-C8-C12	120.1
C9-C8-C12	120.0
C8-C9-F10	110.6
C8-C9-F11	110.5

### NC(=O)c1cccc(/C=C/c2ccccc2)c1

bond	length (Å)
N1-C2	1.366
C2=O3	1.216
C2-C4	1.497
C4:C5	1.397
C5:C6	1.389
C6:C7	1.389
C7:C8	1.399
C8-C9	1.465
C9=C10	1.343
C10-C11	1.464
C11:C12	1.398
C12:C13	1.390
C13:C14	1.389
C14:C15	1.393
C15:C16	1.387
C8:C17	1.398
C17:C4	1.389
C16:C11	1.401

angle	value (degrees)
N1-C2-O3	121.9
N1-C2-C4	116.1
O3-C2-C4	122.0
C2-C4-C5	122.9
C2-C4-C17	117.0
C5-C4-C17	120.0
C4-C5-C6	119.5
C5-C6-C7	120.1
C6-C7-C8	121.1
C7-C8-C9	119.0
C7-C8-C17	118.1
C9-C8-C17	122.9
C8-C9-C10	125.6
C9-C10-C11	126.1